# Conformers, computed (isolated molecules, atoms numbered as in the SMILES, hydrogens last, from a machine-learned potential, ±0.1 kcal/mol)

## CC(=O)Oc1cccc(C(=O)CBr)c1

| conformer | shape | energy above the lowest (kcal/mol) |
| --- | --- | --- |
| 1 | C1-C2-O4-C5 180°; C2-O4-C5-C6 131°; C8-C9-C10-O11 4°; C9-C10-C12-Br13 -77° | 0.00 |
| 2 | C1-C2-O4-C5 179°; C2-O4-C5-C6 59°; C8-C9-C10-O11 -179°; C9-C10-C12-Br13 76° | 0.25 |
| 3 | C1-C2-O4-C5 180°; C2-O4-C5-C6 61°; C8-C9-C10-O11 178°; C9-C10-C12-Br13 -74° | 0.35 |
| 4 | C1-C2-O4-C5 180°; C2-O4-C5-C6 87°; C8-C9-C10-O11 -179°; C9-C10-C12-Br13 76° | 0.49 |
| 5 | C1-C2-O4-C5 -179°; C2-O4-C5-C6 57°; C8-C9-C10-O11 1°; C9-C10-C12-Br13 74° | 0.51 |

## CC(C)(C)[C@@H]1CN1c1ccc(Cl)cc1

| conformer | shape | energy above the lowest (kcal/mol) |
| --- | --- | --- |
| 1 | C1-C2-C5-C6 148°; C6-N7-C8-C9 131° | 0.00 |
| 2 | C1-C2-C5-C6 -85°; C6-N7-C8-C9 33° | 5.32 |

## CS[C@@H]1C[C@@H](C(N)=O)CCC1=O

| conformer | shape | energy above the lowest (kcal/mol) |
| --- | --- | --- |
| 1 | C1-S2-C3-C4 -170°; C4-C5-C6-N7 -121°; C5-C6-N7-H20 3° | 0.00 |
| 2 | C1-S2-C3-C4 -171°; C4-C5-C6-N7 61°; C5-C6-N7-H20 10° | 2.42 |
| 3 | C1-S2-C3-C4 -84°; C4-C5-C6-N7 -122°; C5-C6-N7-H20 0° | 2.60 |
| 4 | C1-S2-C3-C4 -170°; C4-C5-C6-N7 -137°; C5-C6-N7-H20 -177° | 2.67 |

## CS[C@@H]1C[C@H](C(N)=O)CCC1=O

| conformer | shape | energy above the lowest (kcal/mol) |
| --- | --- | --- |
| 1 | C1-S2-C3-C4 -172°; C4-C5-C6-N7 112°; C5-C6-N7-H20 -3° | 0.00 |
| 2 | C1-S2-C3-C4 63°; C4-C5-C6-N7 117°; C5-C6-N7-H20 -179° | 0.05 |
| 3 | C1-S2-C3-C4 -173°; C4-C5-C6-N7 -6°; C5-C6-N7-H20 179° | 0.47 |

## CN[C@@H]1C[C@H](SC)CC[C@@H]1C(=O)O

| conformer | shape | energy above the lowest (kcal/mol) |
| --- | --- | --- |
| 1 | C1-N2-C3-C4 -159°; C4-C5-S6-C7 -70°; C9-C10-C11-O12 22°; C10-C11-O13-H30 7°; N2 on C3 equatorial; S6 on C5 equatorial; C11 on C10 axial; hydrogen bond O13-H···N2 1.72 Å | 0.00 |
| 2 | C1-N2-C3-C4 -160°; C4-C5-S6-C7 -62°; C9-C10-C11-O12 23°; C10-C11-O13-H30 7°; N2 on C3 equatorial; S6 on C5 equatorial; C11 on C10 axial; hydrogen bond O13-H···N2 1.72 Å | 0.02 |
| 3 | C1-N2-C3-C4 -160°; C4-C5-S6-C7 67°; C9-C10-C11-O12 22°; C10-C11-O13-H30 7°; N2 on C3 equatorial; S6 on C5 equatorial; C11 on C10 axial; hydrogen bond O13-H···N2 1.72 Å | 0.36 |
| 4 | C1-N2-C3-C4 -58°; C4-C5-S6-C7 172°; C9-C10-C11-O12 25°; C10-C11-O13-H30 4°; N2 on C3 equatorial; S6 on C5 equatorial; C11 on C10 axial; hydrogen bond O13-H···N2 1.74 Å | 1.41 |
| 5 | C1-N2-C3-C4 -69°; C4-C5-S6-C7 66°; C9-C10-C11-O12 -121°; C10-C11-O13-H30 179°; N2 on C3 equatorial; S6 on C5 equatorial; C11 on C10 axial; hydrogen bond N2-H···O12 2.26 Å | 2.94 |

## CN[C@@H]1C[C@H](SC)CC[C@H]1C(=O)O

| conformer | shape | energy above the lowest (kcal/mol) |
| --- | --- | --- |
| 1 | C1-N2-C3-C4 -62°; C4-C5-S6-C7 68°; C9-C10-C11-O12 109°; C10-C11-O13-H30 179°; N2 on C3 equatorial; S6 on C5 equatorial; C11 on C10 equatorial; hydrogen bond N2-H···O12 2.27 Å | 0.00 |
| 2 | C1-N2-C3-C4 50°; C4-C5-S6-C7 -69°; C9-C10-C11-O12 -26°; C10-C11-O13-H30 -4°; N2 on C3 equatorial; S6 on C5 equatorial; C11 on C10 equatorial; hydrogen bond O13-H···N2 1.70 Å | 0.37 |
| 3 | C1-N2-C3-C4 -76°; C4-C5-S6-C7 171°; C9-C10-C11-O12 47°; C10-C11-O13-H30 -180°; N2 on C3 equatorial; S6 on C5 equatorial; C11 on C10 equatorial | 1.18 |
| 4 | C1-N2-C3-C4 -80°; C4-C5-S6-C7 170°; C9-C10-C11-O12 -140°; C10-C11-O13-H30 178°; N2 on C3 equatorial; S6 on C5 equatorial; C11 on C10 equatorial | 1.42 |
| 5 | C1-N2-C3-C4 55°; C4-C5-S6-C7 69°; C9-C10-C11-O12 53°; C10-C11-O13-H30 -178°; N2 on C3 equatorial; S6 on C5 equatorial; C11 on C10 equatorial | 1.54 |